Geometry and vibrations (calculated, isolated molecules, Å, at the energy minimum)

COC(=O)COCOCc1ccc(C)cc1, C12H16O4

Frequencies (harmonic, cm-1): 14, 21, 43, 46, 65, 99, 114, 141, 155, 180, 211, 256, 274, 297, 337, 346, 389, 410, 414, 419, 488, 546, 596, 644, 650, 715, 745, 772, 818, 855, 858, 914, 959, 963, 984, 987, 1007, 1013, 1038, 1044, 1065, 1066, 1110, 1131, 1164, 1186, 1196, 1202, 1220, 1238, 1249, 1256, 1269, 1305, 1323, 1338, 1346, 1411, 1417, 1420, 1437, 1451, 1479, 1483, 1496, 1496, 1503, 1507, 1514, 1517, 1558, 1625, 1667, 1806, 3002, 3031, 3038, 3046, 3062, 3091, 3095, 3104, 3113, 3126, 3147, 3169, 3171, 3179, 3190, 3199
Zero-point energy: 700 kJ/mol
Entropy at 298.15 K (vibrations below 60 cm^-1 counted as 60): 542.0 J/(mol K)
Rotational constants (GHz): 0.948, 0.348, 0.299

32
C12H16O4
H -2.79 -0.90 -3.85
C -1.08 -1.14 -2.57
C -0.28 1.36 2.10
C -2.15 -1.69 -3.47
H -2.78 -2.41 -2.95
H 3.63 0.67 1.94
C 0.73 1.34 3.23
H -2.69 1.38 1.12
O 2.04 1.56 2.75
C 0.62 -1.49 -0.88
H 0.49 2.16 3.90
H -2.96 -0.32 1.58
H 0.43 1.78 -1.73
O -1.25 0.46 2.29
O 1.90 -0.24 1.28
C 0.94 -0.13 -0.89
H 1.87 1.49 0.13
H -1.71 -2.20 -4.33
H 3.00 0.23 -0.40
H 1.15 -2.15 -0.21
H 0.66 0.39 3.76
H -1.77 0.09 0.32
O -0.25 2.13 1.17
C -0.76 0.21 -2.58
C 0.23 0.72 -1.74
H -0.62 -3.04 -1.68
C -0.38 -1.98 -1.71
C -2.23 0.40 1.25
C 2.63 0.38 2.28
H -1.31 0.89 -3.22
C 2.00 0.42 0.01
H 2.69 -0.35 3.09

O=C(C1CCCCC1)[C@@H]1CC[C@@H](Sc2ncnc3nsnc23)O1, C15H18N4O2S2

Frequencies (harmonic, cm-1): 14, 16, 29, 36, 67, 82, 103, 128, 138, 139, 166, 201, 206, 219, 257, 266, 276, 328, 360, 366, 382, 435, 446, 469, 487, 510, 526, 556, 577, 612, 619, 639, 674, 693, 748, 760, 786, 795, 815, 823, 839, 847, 878, 880, 881, 891, 908, 912, 944, 952, 955, 969, 984, 1021, 1029, 1051, 1054, 1059, 1074, 1094, 1115, 1132, 1137, 1146, 1156, 1159, 1188, 1216, 1258, 1272, 1283, 1294, 1295, 1308, 1309, 1316, 1323, 1329, 1357, 1359, 1369, 1370, 1388, 1391, 1392, 1394, 1409, 1428, 1482, 1484, 1486, 1490, 1494, 1499, 1500, 1510, 1524, 1581, 1774, 3007, 3013, 3024, 3030, 3032, 3049, 3066, 3072, 3076, 3080, 3081, 3084, 3086, 3107, 3121, 3136, 3153, 3193
Zero-point energy: 857 kJ/mol
Entropy at 298.15 K (vibrations below 60 cm^-1 counted as 60): 613.8 J/(mol K)
Rotational constants (GHz): 0.849, 0.077, 0.074

41
C15H18N4O2S2
C 0.03 3.91 -0.84
N -2.03 -3.72 1.36
H 3.78 3.64 0.35
C -0.28 -1.65 0.52
O -0.14 1.62 0.89
H -0.05 5.59 0.50
C -1.08 -4.27 0.64
C -2.99 -4.54 1.90
H -3.74 -4.02 2.49
H -1.90 -0.28 0.34
S -0.75 -7.94 -0.09
C -1.42 -1.04 -0.28
H -0.47 -1.72 1.59
C 2.70 3.50 0.32
C 1.98 4.83 0.47
H -0.43 -1.15 -2.20
H 1.47 0.08 -1.43
H 0.58 2.28 -2.13
C -0.68 -0.41 -1.45
H 0.16 4.04 1.30
N -3.11 -5.84 1.81
H -1.04 3.71 -0.81
H 2.44 2.85 1.16
H 2.63 3.46 -1.83
H -1.23 0.40 -1.92
C -2.13 -6.42 1.06
C 0.79 2.61 -1.11
H 2.84 1.88 -1.11
S 0.19 -3.33 -0.07
H 2.28 5.50 -0.35
N -0.22 -6.43 -0.25
C 0.61 0.08 -0.76
N -2.05 -7.74 0.83
C -1.08 -5.68 0.45
H -2.16 -1.78 -0.57
H 0.20 4.58 -1.70
C 0.38 1.48 -0.20
C 0.47 4.63 0.43
H 2.27 5.32 1.40
C 2.31 2.83 -0.99
O 0.86 -0.85 0.28

O=C(C1CCCCC1)[C@@H]1CC[C@H](Sc2ncnc3nsnc23)O1, C15H18N4O2S2

Frequencies (harmonic, cm-1): 16, 34, 49, 64, 80, 98, 101, 114, 147, 156, 164, 208, 217, 246, 270, 284, 291, 314, 347, 374, 413, 420, 440, 487, 496, 501, 512, 530, 557, 579, 620, 625, 638, 709, 755, 758, 765, 793, 802, 822, 825, 847, 851, 872, 884, 909, 912, 915, 938, 952, 977, 985, 990, 1020, 1036, 1052, 1054, 1072, 1088, 1101, 1124, 1133, 1146, 1152, 1181, 1183, 1224, 1257, 1267, 1280, 1287, 1291, 1299, 1301, 1318, 1324, 1336, 1344, 1350, 1365, 1366, 1371, 1374, 1375, 1388, 1392, 1410, 1414, 1486, 1490, 1491, 1492, 1494, 1497, 1510, 1515, 1524, 1589, 1757, 3013, 3016, 3020, 3024, 3036, 3038, 3043, 3058, 3075, 3076, 3079, 3080, 3085, 3089, 3093, 3139, 3154, 3190
Zero-point energy: 858 kJ/mol
Entropy at 298.15 K (vibrations below 60 cm^-1 counted as 60): 605.7 J/(mol K)
Rotational constants (GHz): 0.310, 0.190, 0.153

41
C15H18N4O2S2
S 1.87 0.77 2.22
C 0.77 -1.06 -3.71
H -2.51 1.67 0.66
H 0.70 -0.35 -0.47
O 0.74 -1.63 1.63
N -1.40 3.37 0.41
H -0.55 -2.72 -1.90
C -1.36 -1.31 2.72
C 0.29 0.27 -3.14
H 1.83 -1.25 3.27
H -1.07 1.00 -1.62
C 1.33 -1.96 -2.61
S 1.78 5.21 0.63
H 1.52 -0.89 -4.48
N 2.08 3.74 1.23
H -0.10 -1.15 4.50
C 0.31 -2.18 -1.50
C 0.91 3.09 1.14
C -0.67 -1.78 1.44
C -0.15 3.86 0.59
H -0.14 0.89 -3.92
H 0.75 -2.79 -0.71
C -0.74 0.04 -2.03
H 1.64 -2.92 -3.03
H 1.14 0.81 -2.73
C 1.02 -0.79 2.70
H -1.63 -0.44 -2.44
N 0.23 5.10 0.25
H -0.07 -1.57 -4.19
C -0.25 -0.64 3.55
N -0.60 1.29 1.35
O -2.36 -0.91 0.03
C 0.61 1.75 1.53
H 2.22 -1.49 -2.18
H -0.47 0.40 3.76
H -0.84 -2.85 1.28
C -1.17 -1.10 0.17
C -0.17 -0.84 -0.93
H -1.79 -2.15 3.26
C -1.54 2.13 0.80
H -2.16 -0.62 2.47

C#CCCN(C)C(=O)CS, C7H11NOS

Frequencies (harmonic, cm-1): 35, 56, 78, 98, 142, 150, 181, 195, 254, 310, 338, 387, 428, 469, 561, 574, 640, 653, 676, 739, 774, 834, 836, 915, 995, 1018, 1051, 1066, 1142, 1150, 1188, 1250, 1261, 1273, 1336, 1375, 1402, 1443, 1471, 1477, 1482, 1494, 1510, 1534, 1712, 2174, 2703, 3040, 3055, 3073, 3095, 3105, 3112, 3133, 3148, 3162, 3463
Zero-point energy: 444 kJ/mol
Entropy at 298.15 K (vibrations below 60 cm^-1 counted as 60): 454.2 J/(mol K)
Rotational constants (GHz): 2.335, 0.597, 0.539

21
C7H11NOS
C 0.06 2.48 0.02
H 1.07 -1.00 1.71
H -0.40 -1.85 1.18
C 1.23 -1.86 -0.24
H 0.24 3.24 2.23
H -0.67 2.38 -0.78
C 0.41 -2.19 -1.41
H -2.08 0.95 0.42
C 0.65 1.15 0.45
H -0.89 -2.69 -3.20
C 0.41 -1.20 0.87
S -0.80 3.28 1.39
N -0.17 0.07 0.45
C -0.29 -2.46 -2.36
H 0.88 3.10 -0.32
C -1.55 0.11 -0.02
O 1.82 1.08 0.81
H 2.03 -1.19 -0.53
H 1.69 -2.77 0.15
H -2.04 -0.80 0.29
H -1.60 0.17 -1.11

O=[N+]([O-])C#CCc1ccco1, C7H5NO3

Frequencies (harmonic, cm-1): 8, 38, 46, 122, 148, 243, 309, 327, 386, 558, 596, 609, 644, 741, 747, 759, 824, 850, 881, 897, 908, 958, 1031, 1102, 1112, 1177, 1210, 1249, 1295, 1346, 1377, 1426, 1459, 1551, 1574, 1649, 2326, 3056, 3110, 3261, 3272, 3296
Zero-point energy: 290 kJ/mol
Entropy at 298.15 K (vibrations below 60 cm^-1 counted as 60): 418.9 J/(mol K)
Rotational constants (GHz): 2.980, 0.461, 0.438

16
C7H5NO3
C 0.80 -1.09 0.41
H 0.69 -2.13 0.09
O 2.42 2.19 -2.60
O 3.51 0.40 -3.19
C -0.53 -0.51 0.73
H -3.11 0.93 2.16
C 2.06 0.28 -1.50
O -1.47 -0.56 -0.25
C -1.04 0.09 1.84
C -2.39 0.44 1.53
H 1.41 -1.09 1.31
N 2.71 1.01 -2.50
H -3.44 0.07 -0.41
C 1.50 -0.34 -0.64
H -0.51 0.27 2.76
C -2.60 0.03 0.25